**Tautomers, computed (gas phase, 298.15 K, ±1.6 kJ/mol)**

tautomer A: tautomer B; ΔH (A to B) (kJ/mol); ΔG (A to B) (kJ/mol)
- CC1C=C(C(N)=O)C1: CC1C=C(C(=N)O)C1; 41.4; 46.9
- COC(=O)C1C=CC1: COC(O)=C1C=CC1; 108.0; 107.6
- COC1=CC([N+](=O)[O-])C1: COC1=CC(=[N+]([O-])O)C1; 57.6; 56.6
- CP(C)C1=CC(C=O)C1: CP(C)C1=CC(=CO)C1; 30.8; 31.3